# Bond lengths and angles, computed (isolated molecules, atoms numbered as in the SMILES, hydrogens last)

## CC/N=C\CBr

| bond | length (Å) |
| --- | --- |
| C1-C2 | 1.521 |
| C2-N3 | 1.457 |
| N3=C4 | 1.270 |
| C4-C5 | 1.498 |
| C5-Br6 | 1.952 |

| angle | value (degrees) |
| --- | --- |
| C1-C2-N3 | 110.0 |
| C2-N3-C4 | 119.6 |
| N3-C4-C5 | 127.9 |
| C4-C5-Br6 | 109.4 |

## CP(C)CC(=O)O/N=C/c1ccc(C#N)cc1

| bond | length (Å) |
| --- | --- |
| C1-P2 | 1.837 |
| P2-C3 | 1.832 |
| P2-C4 | 1.867 |
| C4-C5 | 1.492 |
| C5=O6 | 1.195 |
| C5-O7 | 1.381 |
| O7-N8 | 1.404 |
| N8=C9 | 1.277 |
| C9-C10 | 1.464 |
| C10:C11 | 1.400 |
| C11:C12 | 1.382 |
| C12:C13 | 1.400 |
| C13-C14 | 1.434 |
| C14#N15 | 1.158 |
| C13:C16 | 1.394 |
| C16:C17 | 1.388 |
| C17:C10 | 1.395 |

| angle | value (degrees) |
| --- | --- |
| C1-P2-C3 | 99.4 |
| C1-P2-C4 | 100.9 |
| C3-P2-C4 | 100.4 |
| P2-C4-C5 | 113.1 |
| C4-C5-O6 | 127.0 |
| C4-C5-O7 | 108.8 |
| O6-C5-O7 | 124.2 |
| C5-O7-N8 | 112.3 |
| O7-N8-C9 | 109.1 |
| N8-C9-C10 | 119.7 |
| C9-C10-C11 | 121.5 |
| C9-C10-C17 | 118.8 |
| C11-C10-C17 | 119.7 |
| C10-C11-C12 | 120.1 |

## CP(C)CC(=O)O/N=C\c1ccc(C#N)cc1

| bond | length (Å) |
| --- | --- |
| C1-P2 | 1.837 |
| P2-C3 | 1.833 |
| P2-C4 | 1.869 |
| C4-C5 | 1.489 |
| C5=O6 | 1.198 |
| C5-O7 | 1.385 |
| O7-N8 | 1.400 |
| N8=C9 | 1.282 |
| C9-C10 | 1.467 |
| C10:C11 | 1.402 |
| C11:C12 | 1.384 |
| C12:C13 | 1.395 |
| C13-C14 | 1.434 |
| C14#N15 | 1.158 |
| C13:C16 | 1.395 |
| C16:C17 | 1.387 |
| C17:C10 | 1.402 |

| angle | value (degrees) |
| --- | --- |
| C1-P2-C3 | 99.1 |
| C1-P2-C4 | 102.0 |
| C3-P2-C4 | 100.2 |
| P2-C4-C5 | 113.0 |
| C4-C5-O6 | 125.5 |
| C4-C5-O7 | 119.0 |
| O6-C5-O7 | 115.4 |
| C5-O7-N8 | 115.0 |
| O7-N8-C9 | 112.1 |
| N8-C9-C10 | 133.4 |
| C9-C10-C11 | 115.2 |
| C9-C10-C17 | 126.0 |
| C11-C10-C17 | 118.8 |
| C10-C11-C12 | 121.4 |

## CCCO[C@]1(C#N)CCC[C@H](CCO)[C@@H]1COc1cnc[nH]1

| bond | length (Å) |
| --- | --- |
| C1-C2 | 1.523 |
| C2-C3 | 1.513 |
| C3-O4 | 1.428 |
| O4-C5 | 1.411 |
| C5-C6 | 1.490 |
| C6#N7 | 1.157 |
| C5-C8 | 1.536 |
| C8-C9 | 1.519 |
| C9-C10 | 1.523 |
| C10-C11 | 1.532 |
| C11-C12 | 1.535 |
| C12-C13 | 1.520 |
| C13-O14 | 1.418 |
| C11-C15 | 1.544 |
| C15-C16 | 1.520 |
| C16-O17 | 1.426 |
| O17-C18 | 1.350 |
| C18:C19 | 1.367 |
| C19:N20 | 1.382 |
| N20:C21 | 1.309 |
| C21:N22 | 1.364 |
| C15-C5 | 1.542 |
| N22:C18 | 1.367 |

| angle | value (degrees) |
| --- | --- |
| C1-C2-C3 | 112.5 |
| C2-C3-O4 | 107.8 |
| C3-O4-C5 | 116.8 |
| O4-C5-C6 | 108.9 |
| O4-C5-C8 | 113.4 |
| O4-C5-C15 | 106.3 |
| C6-C5-C8 | 106.5 |
| C6-C5-C15 | 111.0 |
| C8-C5-C15 | 110.8 |
| C5-C6-N7 | 175.1 |
| C5-C8-C9 | 111.6 |
| C8-C9-C10 | 110.2 |
| C9-C10-C11 | 111.8 |
| C10-C11-C12 | 111.8 |

## CCCO[C@]1(C#N)CCC[C@@H](CCO)[C@@H]1COc1cnc[nH]1

| bond | length (Å) |
| --- | --- |
| C1-C2 | 1.522 |
| C2-C3 | 1.512 |
| C3-O4 | 1.427 |
| O4-C5 | 1.413 |
| C5-C6 | 1.487 |
| C6#N7 | 1.157 |
| C5-C8 | 1.527 |
| C8-C9 | 1.523 |
| C9-C10 | 1.525 |
| C10-C11 | 1.533 |
| C11-C12 | 1.536 |
| C12-C13 | 1.512 |
| C13-O14 | 1.435 |
| C11-C15 | 1.545 |
| C15-C16 | 1.537 |
| C16-O17 | 1.436 |
| O17-C18 | 1.354 |
| C18:C19 | 1.366 |
| C19:N20 | 1.378 |
| N20:C21 | 1.312 |
| C21:N22 | 1.360 |
| C15-C5 | 1.550 |
| N22:C18 | 1.374 |

| angle | value (degrees) |
| --- | --- |
| C1-C2-C3 | 112.4 |
| C2-C3-O4 | 107.5 |
| C3-O4-C5 | 116.1 |
| O4-C5-C6 | 107.9 |
| O4-C5-C8 | 106.0 |
| O4-C5-C15 | 113.1 |
| C6-C5-C8 | 109.0 |
| C6-C5-C15 | 109.7 |
| C8-C5-C15 | 111.1 |
| C5-C6-N7 | 178.7 |
| C5-C8-C9 | 111.7 |
| C8-C9-C10 | 110.5 |
| C9-C10-C11 | 112.7 |
| C10-C11-C12 | 110.3 |

## O=C(COS(=O)(=O)O)CC(F)(F)F

| bond | length (Å) |
| --- | --- |
| O1=C2 | 1.211 |
| C2-C3 | 1.514 |
| C3-O4 | 1.417 |
| O4-S5 | 1.595 |
| S5=O6 | 1.405 |
| S5=O7 | 1.421 |
| S5-O8 | 1.554 |
| C2-C9 | 1.516 |
| C9-C10 | 1.507 |
| C10-F11 | 1.330 |
| C10-F12 | 1.338 |
| C10-F13 | 1.340 |

| angle | value (degrees) |
| --- | --- |
| O1-C2-C3 | 122.4 |
| O1-C2-C9 | 119.4 |
| C3-C2-C9 | 118.1 |
| C2-C3-O4 | 113.0 |
| C3-O4-S5 | 117.8 |
| O4-S5-O6 | 107.3 |
| O4-S5-O7 | 106.9 |
| O4-S5-O8 | 101.0 |
| O6-S5-O7 | 122.2 |
| O6-S5-O8 | 106.8 |
| O7-S5-O8 | 110.5 |
| C2-C9-C10 | 115.3 |
| C9-C10-F11 | 110.8 |
| C9-C10-F12 | 111.3 |